Computed bond dissociation enthalpies (gas phase, 298.15 K, some bonds left out, ±0.5 kcal/mol)

**CSC=CC(C)O**

bond: radicals formed; bond dissociation enthalpy (kcal/mol)
- C-H: CSC=[C]C(C)O + hydrogen atom ([H]); 109.6
- O-H: CSC=CC(C)[O] + hydrogen atom ([H]); 106.5
- C-H: CS[C]=CC(C)O + hydrogen atom ([H]); 102.9
- C-H: [CH2]C(O)C=CSC + hydrogen atom ([H]); 102.5
- C-C: [CH]=CSC + C[CH]O; 97.9
- C-H: [CH2]SC=CC(C)O + hydrogen atom ([H]); 94.0
- C-S: C[S] + [CH]=CC(C)O; 85.1
- C-O: C[CH]C=CSC + hydroxyl radical ([OH]); 78.7
- C-H: CSC=C[C](C)O + hydrogen atom ([H]); 77.1
- C-C: CSC=C[CH]O + methyl radical ([CH3]); 70.5
- C-S: methyl radical ([CH3]) + CC(O)C=C[S]; 67.5

**COc1nsnc1Cl**

- C-O: methoxy radical (C[O]) + Clc1[c]nsn1; 107.5
- C-H: [CH2]Oc1nsnc1Cl + hydrogen atom ([H]); 99.6
- C-Cl: COc1[c]nsn1 + chlorine atom ([Cl]); 95.6
- C-O: methyl radical ([CH3]) + [O]c1nsnc1Cl; 68.4

**C=C(C)[Si](C)(C)C**

- C-H: [CH2][Si](C)(C)C(=C)C + hydrogen atom ([H]); 101.4
- C-Si: C=[C]C + C[Si](C)C; 96.2
- C-C: C=[C][Si](C)(C)C + methyl radical ([CH3]); 90.5
- C-Si: C=C(C)[Si](C)C + methyl radical ([CH3]); 89.9
- C-H: [CH2]C(=C)[Si](C)(C)C + hydrogen atom ([H]); 86.8

**CCc1cscc1S**

- C-H: CCc1cs[c]c1S + hydrogen atom ([H]); 118.3
- C-H: CCc1[c]scc1S + hydrogen atom ([H]); 117.2
- C-C: ethyl radical ([CH2]C) + Sc1[c]csc1; 106.5
- C-H: [CH2]Cc1cscc1S + hydrogen atom ([H]); 100.9
- C-S: CCc1[c]csc1 + sulfanyl radical ([SH]); 90.3
- C-H: C[CH]c1cscc1S + hydrogen atom ([H]); 87.2
- C-C: methyl radical ([CH3]) + [CH2]c1cscc1S; 77.8
- S-H: CCc1cscc1[S] + hydrogen atom ([H]); 77.5

**C1=CCC(C2CO2)CC1**

- C-H: [C]1=CCC(C2CO2)CC1 + hydrogen atom ([H]); 109.6
- C-H: [C]1=CCCC(C2CO2)C1 + hydrogen atom ([H]); 109.5
- C-H: [CH]1OC1C1CC=CCC1 + hydrogen atom ([H]); 103.7
- C-H: C1=CCC([C]2CO2)CC1 + hydrogen atom ([H]); 102.7
- C-H: [CH]1CC=CCC1C1CO1 + hydrogen atom ([H]); 99.3
- C-C: [CH]1CC=CCC1 + [CH]1CO1; 95.7
- C-H: C1=CC[C](C2CO2)CC1 + hydrogen atom ([H]); 95.6
- C-H: [CH]1C=CCCC1C1CO1 + hydrogen atom ([H]); 84.4
- C-H: [CH]1C=CCC(C2CO2)C1 + hydrogen atom ([H]); 84.1

**CCCN(C=O)CCN**

- C-H: [CH2]CCN(C=O)CCN + hydrogen atom ([H]); 101.7
- N-H: CCCN(C=O)CC[NH] + hydrogen atom ([H]); 100.3
- C-H: C[CH]CN(C=O)CCN + hydrogen atom ([H]); 98.8
- C-H: CCCN([CH]CN)C=O + hydrogen atom ([H]); 94.9
- C-H: CCCN([C]=O)CCN + hydrogen atom ([H]); 94.5
- C-N: CCC[N]C=O + [CH2]CN; 94.4
- C-H: CC[CH]N(C=O)CCN + hydrogen atom ([H]); 93.6
- C-N: CCC[N]CCN + formyl radical ([CH]=O); 93.4
- C-N: [CH2]CC + NCC[N]C=O; 93.2
- C-C: methyl radical ([CH3]) + [CH2]CN(C=O)CCN; 90.9
- C-H: CCCN(C=O)C[CH]N + hydrogen atom ([H]); 90.6
- C-N: [CH2]CN(C=O)CCC + amino radical ([NH2]); 87.0
- C-C: ethyl radical ([CH2]C) + [CH2]N(C=O)CCN; 81.8
- C-C: [CH2]N(C=O)CCC + [CH2]N; 76.1

**CS(=O)(=O)C1=NOCC1**

- C-H: [CH2]S(=O)(=O)C1=NOCC1 + hydrogen atom ([H]); 105.3
- C-H: CS(=O)(=O)C1=NO[CH]C1 + hydrogen atom ([H]); 94.4
- C-H: CS(=O)(=O)C1=NOC[CH]1 + hydrogen atom ([H]); 85.2
- C-S: C[S](=O)=O + [C]1=NOCC1; 80.6
- C-S: methyl radical ([CH3]) + O=[S](=O)C1=NOCC1; 75.9

**N#CC1CCOCO1**

- C-C: [C]#N + [CH]1CCOCO1; 114.2
- C-H: N#CC1[CH]COCO1 + hydrogen atom ([H]); 102.8
- C-H: N#CC1C[CH]OCO1 + hydrogen atom ([H]); 97.3
- C-H: N#CC1CCO[CH]O1 + hydrogen atom ([H]); 97.3
- C-H: N#C[C]1CCOCO1 + hydrogen atom ([H]); 88.6